Calculated conformers (isolated molecules, atoms numbered as in the SMILES, hydrogens last, from a machine-learned potential, ±0.4 kJ/mol)

**CCc1cccc(C(=O)OC)n1**

{"conformer": "1", "shape": "C1-C2-C3-C4 -108°; C6-C7-C8-O9 3°; C7-C8-O10-C11 180°", "relative_energy_kj_per_mol": 0.0}
{"conformer": "2", "shape": "C1-C2-C3-C4 117°; C6-C7-C8-O9 0°; C7-C8-O10-C11 180°", "relative_energy_kj_per_mol": 0.1}
{"conformer": "3", "shape": "C1-C2-C3-C4 -103°; C6-C7-C8-O9 178°; C7-C8-O10-C11 -180°", "relative_energy_kj_per_mol": 5.1}
{"conformer": "4", "shape": "C1-C2-C3-C4 -156°; C6-C7-C8-O9 180°; C7-C8-O10-C11 180°", "relative_energy_kj_per_mol": 7.3}
{"conformer": "5", "shape": "C1-C2-C3-C4 9°; C6-C7-C8-O9 176°; C7-C8-O10-C11 -180°", "relative_energy_kj_per_mol": 8.5}

**NS(=O)(=O)[C@H]1S[C@H](O)S[C@H]1O**

{"conformer": "1", "shape": "H12-N1-S2-O3 6°; N1-S2-C5-S6 -41°; S6-C7-O8-H16 -67°; S9-C10-O11-H18 78°; hydrogen bond O11-H···O3 1.86 Å", "relative_energy_kj_per_mol": 0.0}
{"conformer": "2", "shape": "H12-N1-S2-O3 153°; N1-S2-C5-S6 -52°; S6-C7-O8-H16 -153°; S9-C10-O11-H18 58°", "relative_energy_kj_per_mol": 6.4}
{"conformer": "3", "shape": "H12-N1-S2-O3 -168°; N1-S2-C5-S6 -54°; S6-C7-O8-H16 59°; S9-C10-O11-H18 -44°; hydrogen bond N1-H···O11 2.14 Å", "relative_energy_kj_per_mol": 7.6}
{"conformer": "4", "shape": "H12-N1-S2-O3 -127°; N1-S2-C5-S6 -41°; S6-C7-O8-H16 -179°; S9-C10-O11-H18 79°; hydrogen bond O11-H···O3 1.85 Å", "relative_energy_kj_per_mol": 9.9}
{"conformer": "5", "shape": "H12-N1-S2-O3 -39°; N1-S2-C5-S6 -54°; S6-C7-O8-H16 -163°; S9-C10-O11-H18 -51°; hydrogen bond N1-H···O11 2.14 Å", "relative_energy_kj_per_mol": 11.0}

18
NS(=O)(=O)[C@H]1S[C@H](O)S[C@H]1O conformer 1, 0.0 kJ/mol
N 2.00 -0.52 0.29
S 0.92 -0.50 1.50
O 0.49 -1.85 1.73
O 1.46 0.29 2.55
C -0.52 0.41 0.88
S -0.04 1.83 -0.08
C 0.09 0.98 -1.71
O -0.40 1.81 -2.71
S -0.72 -0.64 -1.61
C -1.51 -0.40 0.04
O -1.95 -1.60 0.58
H 2.11 -1.42 -0.14
H 2.86 -0.05 0.54
H -1.00 0.75 1.80
H 1.14 0.83 -1.94
H -1.35 1.92 -2.58
H -2.39 0.22 -0.10
H -1.18 -2.06 0.94

18
NS(=O)(=O)[C@H]1S[C@H](O)S[C@H]1O conformer 2, 6.4 kJ/mol
N -1.27 -2.11 0.75
S 0.30 -1.71 0.99
O 1.07 -2.70 0.31
O 0.53 -1.38 2.35
C 0.49 -0.17 0.10
S -0.07 -0.24 -1.61
C 0.43 1.47 -1.85
O 1.82 1.52 -2.09
S -0.05 2.42 -0.36
C -0.24 1.00 0.77
O -1.58 0.73 1.05
H -1.87 -1.79 1.49
H -1.35 -3.10 0.53
H 1.57 -0.00 0.12
H -0.13 1.87 -2.69
H 2.14 2.38 -1.80
H 0.24 1.25 1.72
H -2.01 0.55 0.21

18
NS(=O)(=O)[C@H]1S[C@H](O)S[C@H]1O conformer 3, 7.6 kJ/mol
N -1.41 -2.15 -0.77
S -1.95 -0.73 -0.21
O -2.61 -1.01 1.02
O -2.59 -0.05 -1.28
C -0.52 0.29 0.20
S 0.62 -0.54 1.32
C 1.81 0.82 1.25
O 1.54 1.85 2.16
S 1.74 1.58 -0.40
C 0.27 0.74 -1.02
O 0.57 -0.38 -1.83
H -0.75 -2.03 -1.53
H -1.05 -2.75 -0.03
H -0.96 1.16 0.68
H 2.79 0.39 1.40
H 1.55 1.47 3.05
H -0.31 1.47 -1.59
H 1.28 -0.13 -2.43

18
NS(=O)(=O)[C@H]1S[C@H](O)S[C@H]1O conformer 4, 9.9 kJ/mol
N 0.96 0.39 1.94
S 1.70 0.69 0.53
O 1.59 2.09 0.24
O 2.97 0.04 0.58
C 0.76 -0.19 -0.75
S 0.24 -1.81 -0.20
C -1.48 -1.36 0.23
O -2.29 -2.14 -0.62
S -1.74 0.41 0.04
C -0.47 0.55 -1.29
O -0.28 1.85 -1.71
H 1.54 -0.10 2.60
H 0.41 1.16 2.30
H 1.50 -0.31 -1.54
H -1.65 -1.62 1.28
H -3.21 -1.93 -0.43
H -0.84 -0.02 -2.14
H 0.29 2.29 -1.06

**NS(=O)(=O)[C@H]1S[C@H](O)S[C@@H]1O**

{"conformer": "1", "shape": "H12-N1-S2-O3 -1°; N1-S2-C5-S6 -50°; S6-C7-O8-H16 -58°; S9-C10-O11-H18 62°", "relative_energy_kj_per_mol": 0.0}
{"conformer": "2", "shape": "H12-N1-S2-O3 8°; N1-S2-C5-S6 56°; S6-C7-O8-H16 -60°; S9-C10-O11-H18 59°", "relative_energy_kj_per_mol": 0.6}

18
NS(=O)(=O)[C@H]1S[C@H](O)S[C@@H]1O conformer 1, 0.0 kJ/mol
N -0.77 -2.33 -0.15
S 0.80 -1.91 -0.28
O 1.44 -2.25 0.95
O 1.28 -2.36 -1.54
C 0.82 -0.11 -0.39
S -0.31 0.51 -1.64
C -1.45 1.41 -0.52
O -1.31 2.78 -0.63
S -1.20 0.77 1.17
C 0.57 0.59 0.94
O 1.23 1.85 0.84
H -1.00 -2.75 0.73
H -1.13 -2.78 -0.98
H 1.85 0.09 -0.70
H -2.47 1.17 -0.81
H -0.39 2.99 -0.43
H 0.97 -0.00 1.76
H 1.09 2.32 1.67

18
NS(=O)(=O)[C@H]1S[C@H](O)S[C@@H]1O conformer 2, 0.6 kJ/mol
N -1.41 2.46 0.77
S -1.65 1.05 -0.03
O -2.15 1.37 -1.33
O -2.33 0.14 0.84
C 0.04 0.50 -0.28
S 0.96 0.37 1.26
C 1.26 -1.44 1.21
O 2.57 -1.75 0.86
S -0.01 -2.18 0.16
C 0.07 -0.83 -1.04
O 1.28 -0.83 -1.77
H -1.77 3.24 0.25
H -1.72 2.42 1.73
H 0.48 1.27 -0.91
H 1.11 -1.82 2.22
H 2.71 -1.38 -0.02
H -0.79 -0.91 -1.70
H 1.35 -1.67 -2.22